## Bonds broken and formed (calculated, gas phase, 298.15 K, bond dissociation enthalpies in kJ/mol, ±1.9 kJ/mol)

C=CCC#CC + C (methane) → C=CCC (1-butene) + C#CC (propyne); broken C-C in C=CCC#CC 458, C-H in C (methane) 438; formed C-C in C=CCC (1-butene) 314, C-H in C#CC (propyne) 558; ΔH 896 - 872 = 24 kJ/mol

C=CCC(C)(C)C + Br (hydrogen bromide) → C=CBr + CC(C)(C)C (neopentane); broken C-C in C=CCC(C)(C)C 421, Br-H in Br (hydrogen bromide) 365; formed C-Br in C=CBr 334, C-H in CC(C)(C)C (neopentane) 429; ΔH 786 - 763 = 23 kJ/mol

C=CCC(F)(F)F + S (hydrogen sulfide) → FC(F)(F)CS + C=C (ethylene); broken C-C in C=CCC(F)(F)F 432, S-H in S (hydrogen sulfide) 380; formed C-S in FC(F)(F)CS 316, C-H in C=C (ethylene) 462; ΔH 812 - 778 = 34 kJ/mol